Computed conformers (isolated molecules, atoms numbered as in the SMILES, hydrogens last, ±0.4 kJ/mol):

**O=C(Nc1cc[nH]n1)c1nn[nH]n1**

conformer: shape | relative energy (kJ/mol)
1: O1-C2-N3-C4 0°; C2-N3-C4-C5 0°; O1-C2-C9-N10 180° | 0.0
2: O1-C2-N3-C4 0°; C2-N3-C4-C5 0°; O1-C2-C9-N10 0° | 6.5
3: O1-C2-N3-C4 0°; C2-N3-C4-C5 179°; O1-C2-C9-N10 -180°; hydrogen bond N3-H···N10 2.22 Å | 25.4
4: O1-C2-N3-C4 -1°; C2-N3-C4-C5 -178°; O1-C2-C9-N10 0° | 33.8

**COC(=O)C/C=C/C(=O)CN**

1: C1-O2-C3-O4 0°; O2-C3-C5-C6 -170°; C3-C5-C6-C7 131°; C6-C7-C8-O9 -180°; C7-C8-C10-N11 177° | 0.0
2: C1-O2-C3-O4 -1°; O2-C3-C5-C6 -60°; C3-C5-C6-C7 -118°; C6-C7-C8-O9 1°; C7-C8-C10-N11 179° | 2.5
3: C1-O2-C3-O4 -1°; O2-C3-C5-C6 171°; C3-C5-C6-C7 -130°; C6-C7-C8-O9 5°; C7-C8-C10-N11 179° | 2.6
4: C1-O2-C3-O4 -1°; O2-C3-C5-C6 165°; C3-C5-C6-C7 -133°; C6-C7-C8-O9 178°; C7-C8-C10-N11 -168° | 3.6
5: C1-O2-C3-O4 1°; O2-C3-C5-C6 105°; C3-C5-C6-C7 -123°; C6-C7-C8-O9 -1°; C7-C8-C10-N11 -180° | 4.1

**C=CCC#CCc1ccc(C)cc1**

1: C1-C2-C3-C4 0°; C5-C6-C7-C8 -69° | 0.0
2: C1-C2-C3-C4 0°; C5-C6-C7-C8 89° | 0.3
3: C1-C2-C3-C4 0°; C5-C6-C7-C8 -88° | 0.4
4: C1-C2-C3-C4 2°; C5-C6-C7-C8 -88° | 1.8
5: C1-C2-C3-C4 -1°; C5-C6-C7-C8 -88° | 2.3

**O=C(Nc1cccc2c1NCC2)c1ccccc1**

1: O1-C2-N3-C4 2°; C2-N3-C4-C5 138°; O1-C2-C13-C14 158°; hydrogen bond N10-H···O1 1.96 Å | 0.0
2: O1-C2-N3-C4 6°; C2-N3-C4-C5 137°; O1-C2-C13-C14 -156°; hydrogen bond N10-H···O1 1.95 Å | 2.6
3: O1-C2-N3-C4 3°; C2-N3-C4-C5 15°; O1-C2-C13-C14 -155° | 12.2
4: O1-C2-N3-C4 -155°; C2-N3-C4-C5 36°; O1-C2-C13-C14 31° | 19.5
5: O1-C2-N3-C4 -160°; C2-N3-C4-C5 -130°; O1-C2-C13-C14 31° | 20.7